# Bond dissociation enthalpies (computed, isolated molecules, 298.15 K, machine-learned potential, ±0.5 kcal/mol)

## CCC1CCNS1

bond: radicals formed | bond dissociation enthalpy (kcal/mol)
N-H: CCC1CC[N]S1 + [H] | 78.9
C-C: [CH2]C + [CH]1CCNS1 | 81.2
C-C: [CH3] + [CH2]C1CCNS1 | 88.2
C-H: CC[C]1CCNS1 + [H] | 91.8
C-H: CCC1C[CH]NS1 + [H] | 95.2
C-H: C[CH]C1CCNS1 + [H] | 97.0
C-H: CCC1[CH]CNS1 + [H] | 98.3
C-H: [CH2]CC1CCNS1 + [H] | 101.7

## c1cc(C2CS2)ccn1

C-H: c1cc([C]2CS2)ccn1 + [H] | 91.1
C-H: [CH]1SC1c1ccncc1 + [H] | 99.3
C-C: [c]1ccncc1 + [CH]1CS1 | 103.5
C-H: [c]1cc(C2CS2)ccn1 + [H] | 107.3
C-H: [c]1cnccc1C1CS1 + [H] | 111.6

## C=CC(C=O)CC(=O)O

C-C: C=C[CH]C=O + [CH2]C(=O)O | 66.3
C-C: C=C[CH]CC(=O)O + [CH]=O | 68.8
C-H: C=C[C](C=O)CC(=O)O + [H] | 80.2
C-H: C=CC([C]=O)CC(=O)O + [H] | 90.9
C-C: [CH]=C + O=C[CH]CC(=O)O | 91.3
C-C: [CH2]C(C=C)C=O + O=[C]O | 94.0
C-H: C=CC([CH]C(=O)O)C=O + [H] | 96.1
C-H: C=[C]C(C=O)CC(=O)O + [H] | 108.3
C-O: C=CC(C=O)C[C]=O + [OH] | 110.1
O-H: C=CC(C=O)CC([O])=O + [H] | 110.5
C-H: [CH]=CC(C=O)CC(=O)O + [H] | 111.5

## CC(CN)CC(F)(F)F

C-C: C[CH]CC(F)(F)F + [CH2]N | 81.2
C-N: [CH2]C(C)CC(F)(F)F + [NH2] | 86.9
C-C: [CH3] + NC[CH]CC(F)(F)F | 89.3
C-C: C[CH]CN + [CH2]C(F)(F)F | 92.1
C-H: CC([CH]N)CC(F)(F)F + [H] | 92.7
C-H: C[C](CN)CC(F)(F)F + [H] | 97.0
N-H: CC(C[NH])CC(F)(F)F + [H] | 99.7
C-C: [CH2]C(C)CN + F[C](F)F | 101.6
C-H: [CH2]C(CN)CC(F)(F)F + [H] | 101.9
C-H: CC([CH]C(F)(F)F)CN + [H] | 102.1
C-F: CC(CN)C[C](F)F + [F] | 127.5